Calculated positions (Å), relaxed molecules. Atoms in the order of the SMILES, hydrogens last

C=CC[C@H]1CC[C@H](c2ccncc2)C1:

atom x y z
C1 -2.701 -0.526 3.290
C2 -1.579 -1.132 2.907
C3 -1.437 -1.956 1.665
C4 -0.422 -1.371 0.689
C5 -0.218 -2.192 -0.582
C6 0.550 -1.232 -1.484
C7 -0.102 0.150 -1.231
C8 0.898 1.270 -1.302
C9 0.922 2.166 -2.366
C10 1.890 3.164 -2.401
N11 2.824 3.330 -1.461
C12 2.795 2.467 -0.440
C13 1.872 1.440 -0.317
C14 -0.807 0.011 0.145
H15 -3.609 -0.613 2.710
H16 -2.742 0.069 4.192
H17 -0.684 -1.020 3.512
H18 -2.407 -2.037 1.168
H19 -1.125 -2.970 1.934
H20 0.546 -1.293 1.197
H21 0.308 -3.130 -0.406
H22 -1.192 -2.430 -1.019
H23 1.596 -1.200 -1.170
H24 0.535 -1.507 -2.538
H25 -0.854 0.329 -2.001
H26 0.195 2.091 -3.163
H27 1.917 3.866 -3.225
H28 3.554 2.608 0.319
H29 1.914 0.782 0.541
H30 -0.548 0.818 0.827
H31 -1.890 0.049 0.008

C7 [C@H]: H25, C8, C14 anticlockwise seen from C6

O[C@H](/C=C\[SiH3])c1ccc(Cl)cc1:

atom x y z
O1 0.319 0.353 1.926
C2 -0.157 -0.693 1.093
C3 1.026 -1.509 0.665
C4 2.309 -1.170 0.835
Si5 3.031 0.361 1.627
C6 -0.909 -0.158 -0.105
C7 -2.205 -0.577 -0.383
C8 -2.892 -0.082 -1.489
C9 -2.268 0.846 -2.307
Cl10 -3.112 1.476 -3.680
C11 -0.973 1.283 -2.046
C12 -0.297 0.773 -0.947
H13 -0.350 1.040 1.967
H14 -0.837 -1.339 1.662
H15 0.764 -2.433 0.159
H16 3.032 -1.879 0.444
H17 2.801 0.449 3.078
H18 2.608 1.607 0.960
H19 4.495 0.248 1.420
H20 -2.689 -1.295 0.266
H21 -3.899 -0.405 -1.708
H22 -0.508 2.006 -2.700
H23 0.714 1.097 -0.737

C2 [C@H]: H14, C3, C6 anticlockwise seen from O1
C3=C4 Z: C2 and Si5 on the same side

CP(C)Cc1cccc([C@H]2CO2)c1:

atom x y z
C1 2.191 1.258 -1.971
P2 1.394 2.477 -0.855
C3 1.836 1.719 0.758
C4 -0.398 1.990 -1.002
C5 -0.724 0.540 -0.818
C6 -0.748 -0.332 -1.909
C7 -1.027 -1.682 -1.733
C8 -1.281 -2.183 -0.461
C9 -1.253 -1.328 0.637
C10 -1.489 -1.871 1.999
C11 -0.577 -1.572 3.107
O12 -1.852 -0.937 3.017
C13 -0.985 0.025 0.451
H14 1.917 0.229 -1.735
H15 3.272 1.367 -1.876
H16 1.925 1.472 -3.005
H17 1.604 0.653 0.796
H18 2.905 1.855 0.919
H19 1.310 2.229 1.564
H20 -0.719 2.333 -1.987
H21 -0.929 2.597 -0.267
H22 -0.561 0.053 -2.903
H23 -1.056 -2.343 -2.588
H24 -1.507 -3.232 -0.324
H25 -2.041 -2.805 2.040
H26 0.269 -0.924 2.914
H27 -0.471 -2.275 3.924
H28 -1.004 0.684 1.310

CC(=O)Cc1cccc(/C=C/[S@](C)=O)c1:

atom x y z
C1 -0.627 -1.684 -3.605
C2 0.621 -1.452 -2.797
O3 1.423 -0.587 -3.072
C4 0.809 -2.333 -1.574
C5 -0.047 -1.812 -0.443
C6 -1.034 -2.605 0.142
C7 -1.813 -2.103 1.178
C8 -1.620 -0.804 1.629
C9 -0.646 0.013 1.045
C10 -0.491 1.384 1.536
C11 0.271 2.337 0.994
S12 0.248 3.958 1.710
C13 1.994 3.994 2.147
O14 -0.509 3.874 2.980
C15 0.137 -0.510 0.013
H16 -0.745 -0.899 -4.345
H17 -0.554 -2.651 -4.107
H18 -1.497 -1.722 -2.949
H19 1.863 -2.306 -1.303
H20 0.525 -3.360 -1.804
H21 -1.183 -3.618 -0.207
H22 -2.571 -2.724 1.634
H23 -2.226 -0.410 2.433
H24 -1.056 1.660 2.422
H25 0.858 2.229 0.091
H26 2.184 4.958 2.612
H27 2.594 3.889 1.244
H28 2.186 3.184 2.846
H29 0.906 0.097 -0.448

C10=C11 E: C9 and S12 on opposite sides